## Calculated reaction enthalpies from bond strengths (gas phase, 298.15 K, bond dissociation enthalpies in kJ/mol, ±1.8 kJ/mol)

CC#CCCl + Cl → ClCCl + C#CC; broken C-C in CC#CCCl 502, Cl-H in Cl 431; formed C-Cl in ClCCl 330, C-H in C#CC 558; ΔH 933 - 888 = 45 kJ/mol

CC#CCF + Br → CC#CCBr + F; broken C-F in CC#CCF 410, Br-H in Br 365; formed C-Br in CC#CCBr 239, F-H in F 570; ΔH 775 - 809 = -34 kJ/mol

CC#CCN(C)C + F → CF + CC#CCNC; broken C-N in CC#CCN(C)C 337, F-H in F 570; formed C-F in CF 461, N-H in CC#CCNC 401; ΔH 907 - 862 = 45 kJ/mol